Computed acidities (isolated molecules, 298.15 K, ±2 kJ/mol)

N#CC1(N)CCC1

ion formed	atom	deprotonation enthalpy (kJ/mol)
N#CC1([NH-])CCC1	N	1571

C=CC1CCN(C(=O)OC)C(=O)C1

ion formed	atom	deprotonation enthalpy (kJ/mol)
C=CC1[CH-]C(=O)N(C(=O)OC)CC1	C	1504

OCCc1ccc(C2CCC2)o1

ion formed	atom	deprotonation enthalpy (kJ/mol)
[O-]CCc1ccc(C2CCC2)o1	O	1559